Bond dissociation enthalpies of C1C2CC12 (computed, gas phase, 298.15 K, ±0.016 eV)

bond: radicals formed; bond dissociation enthalpy (eV)
C-H: C1[C]2CC12 + [H] (hydrogen atom); 4.913
C-H: [CH]1C2CC12 + [H] (hydrogen atom); 4.363